A distorted molecule, calculated positions (Å) and forces (eV/Å, ±0.009). Atoms in the order of the SMILES, hydrogens last

C=CC[C@@](N)(C#N)C(C)(C)C:

Energy above the relaxed shape: 11.90 eV

| atom | x (Å) | y (Å) | z (Å) | Fx (eV/Å) | Fy (eV/Å) | Fz (eV/Å) |
| --- | --- | --- | --- | --- | --- | --- |
| C1 | -0.50 | 1.25 | 3.34 | -2.43 | -4.01 | 21.53 |
| C2 | -0.40 | 1.51 | 2.25 | -4.55 | 7.46 | -25.05 |
| C3 | 0.24 | 1.00 | 0.96 | 3.17 | 1.55 | 2.94 |
| C4 | -0.60 | 0.16 | 0.09 | 2.97 | -4.42 | 1.35 |
| N5 | -1.05 | -0.98 | 0.91 | -0.62 | -4.01 | -0.92 |
| C6 | -1.78 | 0.67 | -0.35 | -0.37 | 1.89 | -1.87 |
| N7 | -2.59 | 1.23 | -0.91 | -2.47 | 1.03 | -1.00 |
| C8 | 0.44 | -0.45 | -0.97 | -1.83 | 0.74 | -3.73 |
| C9 | -0.47 | -1.65 | -2.02 | 25.54 | -8.49 | 7.79 |
| C10 | 0.93 | 0.73 | -2.11 | -9.05 | -1.56 | 7.06 |
| C11 | 1.69 | -1.02 | -0.34 | -1.51 | -7.40 | -4.20 |
| H12 | -1.19 | 1.62 | 4.14 | 0.31 | -0.08 | -1.37 |
| H13 | 0.09 | 0.54 | 3.76 | 2.36 | -2.03 | 1.51 |
| H14 | -1.49 | 2.06 | 1.78 | 2.95 | -0.34 | 1.32 |
| H15 | 0.87 | 1.73 | 0.35 | -1.47 | -0.42 | 1.08 |
| H16 | 1.01 | 0.38 | 1.43 | 0.10 | -0.59 | -0.76 |
| H17 | -1.42 | -0.75 | 1.81 | -0.34 | 0.06 | -0.14 |
| H18 | -1.59 | -1.85 | 0.41 | 1.64 | 3.53 | 1.74 |
| H19 | -0.60 | -2.31 | -1.16 | 0.53 | -1.27 | -1.03 |
| H20 | 0.27 | -1.80 | -2.82 | -0.91 | -0.60 | 0.52 |
| H21 | -1.17 | -1.31 | -2.13 | -23.49 | 11.65 | -5.11 |
| H22 | 1.45 | 0.31 | -2.73 | 5.49 | -4.49 | -7.04 |
| H23 | 1.39 | 1.37 | -1.56 | 3.02 | 4.26 | 2.84 |
| H24 | -0.03 | 1.09 | -2.40 | -0.48 | 0.61 | -0.94 |
| H25 | 1.56 | -2.04 | 0.32 | 0.27 | 3.09 | -1.21 |
| H26 | 2.38 | -0.34 | -0.08 | 2.35 | 2.07 | 1.35 |
| H27 | 2.22 | -1.63 | -1.48 | -1.15 | 1.76 | 3.35 |